Bond dissociation enthalpy by substituent (calculated, gas phase, 298.15 K, from a machine-learned potential, ±0.5 kcal/mol)

{"substituent": "trifluoromethyl", "molecule": "NC(Br)C(=O)NCC(F)(F)F", "product": "[NH]C(Br)C(=O)NCC(F)(F)F + [H]", "bond_dissociation_enthalpy_kcal_per_mol": 103.5}
{"substituent": "cyclopropyl", "molecule": "NC(Br)C(=O)NCC1CC1", "product": "[NH]C(Br)C(=O)NCC1CC1 + [H]", "bond_dissociation_enthalpy_kcal_per_mol": 103.6}
{"substituent": "dimethylamino", "molecule": "CN(C)CNC(=O)C(N)Br", "product": "CN(C)CNC(=O)C([NH])Br + [H]", "bond_dissociation_enthalpy_kcal_per_mol": 104.2}
{"substituent": "carboxy", "molecule": "NC(Br)C(=O)NCC(=O)O", "product": "[NH]C(Br)C(=O)NCC(=O)O + [H]", "bond_dissociation_enthalpy_kcal_per_mol": 104.2}
{"substituent": "methoxycarbonyl", "molecule": "COC(=O)CNC(=O)C(N)Br", "product": "COC(=O)CNC(=O)C([NH])Br + [H]", "bond_dissociation_enthalpy_kcal_per_mol": 104.3}